Reaction thermochemistry (computed, isolated molecules, 298.15 K, from a machine-learned potential, ±0.03 eV)

reaction	type	heat of reaction (eV)	Gibbs energy of reaction (eV)
CC(=O)Nc1ccnc(C(C)(C)C)n1 + methane (C) -> ethane (CC) + CC(C)(C)c1nccc(NC=O)n1	exchange of groups with methane	0.397	0.391
CC(=O)Nc1ccnc(C(C)=O)n1 + chlorine (ClCl) -> CC(=O)Nc1cc(Cl)nc(C(C)=O)n1 + hydrogen chloride (Cl)	chlorination of the aromatic ring	-1.309	-1.287